Bond dissociation enthalpy by substituent (calculated, gas phase, 298.15 K, machine-learned potential, ±0.02 eV):

substituent: molecule | product | bond dissociation enthalpy (eV)
- isopropenyl: C=C(C)CNC(=O)CS(C)=O | C=C(C)[CH]NC(=O)CS(C)=O + [H] | 3.501
- H: CNC(=O)CS(C)=O | [CH2]NC(=O)CS(C)=O + [H] | 4.047
- methoxycarbonyl: COC(=O)CNC(=O)CS(C)=O | COC(=O)[CH]NC(=O)CS(C)=O + [H] | 3.783
- carboxymethyl: CS(=O)CC(=O)NCCC(=O)O | CS(=O)CC(=O)N[CH]CC(=O)O + [H] | 4.106
- allyl: C=CCCNC(=O)CS(C)=O | C=CC[CH]NC(=O)CS(C)=O + [H] | 4.073
- acetamido: CC(=O)NCNC(=O)CS(C)=O | CC(=O)N[CH]NC(=O)CS(C)=O + [H] | 4.080
- ethyl: CCCNC(=O)CS(C)=O | CC[CH]NC(=O)CS(C)=O + [H] | 4.021
- trifluoromethoxy: CS(=O)CC(=O)NCOC(F)(F)F | CS(=O)CC(=O)N[CH]OC(F)(F)F + [H] | 4.226

- carboxy: CC(=O)OCC(C)(C)C(=O)O | [CH2]C(C)(COC(C)=O)C(=O)O + [H] | 4.447
- formyl: CC(=O)OCC(C)(C)C=O | [CH2]C(C)(C=O)COC(C)=O + [H] | 4.409
- trifluoromethyl: CC(=O)OCC(C)(C)C(F)(F)F | [CH2]C(C)(COC(C)=O)C(F)(F)F + [H] | 4.483
- acetamido: CC(=O)NC(C)(C)COC(C)=O | [CH2]C(C)(COC(C)=O)NC(C)=O + [H] | 4.480
- methyl: CC(=O)OCC(C)(C)C | [CH2]C(C)(C)COC(C)=O + [H] | 4.454
- H: CC(=O)OCC(C)C | [CH2]C(C)COC(C)=O + [H] | 4.418
- nitro: CC(=O)OCC(C)(C)[N+](=O)[O-] | [CH2]C(C)(COC(C)=O)[N+](=O)[O-] + [H] | 4.468
- amino: CC(=O)OCC(C)(C)N | [CH2]C(C)(N)COC(C)=O + [H] | 4.447
- mercapto: CC(=O)OCC(C)(C)S | [CH2]C(C)(S)COC(C)=O + [H] | 4.378
- ethyl: CCC(C)(C)COC(C)=O | [CH2]C(C)(CC)COC(C)=O + [H] | 4.431
- dimethylamino: CC(=O)OCC(C)(C)N(C)C | [CH2]C(C)(COC(C)=O)N(C)C + [H] | 4.443
- ethynyl: C#CC(C)(C)COC(C)=O | C#CC([CH2])(C)COC(C)=O + [H] | 4.484
- methoxy: COC(C)(C)COC(C)=O | [CH2]C(C)(COC(C)=O)OC + [H] | 4.451
- methoxycarbonyl: COC(=O)C(C)(C)COC(C)=O | [CH2]C(C)(COC(C)=O)C(=O)OC + [H] | 4.442
- hydroxymethyl: CC(=O)OCC(C)(C)CO | [CH2]C(C)(CO)COC(C)=O + [H] | 4.434
- cyano: CC(=O)OCC(C)(C)C#N | [CH2]C(C)(C#N)COC(C)=O + [H] | 4.499
- tert-butyl: CC(=O)OCC(C)(C)C(C)(C)C | [CH2]C(C)(COC(C)=O)C(C)(C)C + [H] | 4.425
- vinyl: C=CC(C)(C)COC(C)=O | [CH2]C(C)(C=C)COC(C)=O + [H] | 4.463
- methylsulfonyl: CC(=O)OCC(C)(C)S(C)(=O)=O | [CH2]C(C)(COC(C)=O)S(C)(=O)=O + [H] | 4.392
- methylthio: CSC(C)(C)COC(C)=O | [CH2]C(C)(COC(C)=O)SC + [H] | 4.394